Conformers (computed, gas phase, atoms numbered as in the SMILES, hydrogens last, from a machine-learned potential, ±0.1 kcal/mol)

Nc1ccnc(S(=O)(=O)CS(N)(=O)=O)c1

conformer,shape,energy above the lowest (kcal/mol)
1,H16-N1-C2-C3 -161°; N5-C6-S7-O8 -63°; C6-S7-C10-S11 75°; S7-C10-S11-N12 64°; C10-S11-N12-H22 -55°; hydrogen bond N12-H···O9 2.14 Å,0.00
2,H16-N1-C2-C3 -162°; N5-C6-S7-O8 164°; C6-S7-C10-S11 77°; S7-C10-S11-N12 70°; C10-S11-N12-H22 -82°,1.34
3,H16-N1-C2-C3 21°; N5-C6-S7-O8 166°; C6-S7-C10-S11 -157°; S7-C10-S11-N12 65°; C10-S11-N12-H22 72°; hydrogen bond N12-H···O9 2.14 Å,2.95
4,H16-N1-C2-C3 164°; N5-C6-S7-O8 -36°; C6-S7-C10-S11 -42°; S7-C10-S11-N12 -47°; C10-S11-N12-H22 82°; hydrogen bond N12-H···N5 2.16 Å,3.78
5,H16-N1-C2-C3 21°; N5-C6-S7-O8 -165°; C6-S7-C10-S11 -73°; S7-C10-S11-N12 167°; C10-S11-N12-H22 122°,4.70

Nc1ccnc2cn(/C=C/[C@@H]3CNCC[C@]3(N)OC(F)(F)F)cc12

conformer,shape,energy above the lowest (kcal/mol)
1,H25-N1-C2-C3 20°; C7-N8-C9-C10 178°; C9-C10-C11-C12 -121°; C15-C16-N17-H40 179°; C15-C16-O18-C19 54°; C10 on C11 equatorial; N17 on C16 equatorial; O18 on C16 axial,0.00
2,H25-N1-C2-C3 20°; C7-N8-C9-C10 -172°; C9-C10-C11-C12 -15°; C15-C16-N17-H40 -57°; C15-C16-O18-C19 45°; C10 on C11 axial; N17 on C16 axial; O18 on C16 equatorial,2.32
3,H25-N1-C2-C3 -20°; C7-N8-C9-C10 -172°; C9-C10-C11-C12 -14°; C15-C16-N17-H40 -57°; C15-C16-O18-C19 45°; C10 on C11 axial; N17 on C16 axial; O18 on C16 equatorial,2.39
4,H25-N1-C2-C3 -20°; C7-N8-C9-C10 0°; C9-C10-C11-C12 123°; C15-C16-N17-H40 -57°; C15-C16-O18-C19 44°; C10 on C11 axial; N17 on C16 axial; O18 on C16 equatorial,3.45
5,H25-N1-C2-C3 -19°; C7-N8-C9-C10 169°; C9-C10-C11-C12 -122°; C15-C16-N17-H40 -55°; C15-C16-O18-C19 47°,5.26

Nc1ccnc2cn(/C=C\[C@@H]3CNCC[C@@]3(N)OC(F)(F)F)cc12

conformer,shape,energy above the lowest (kcal/mol)
1,H25-N1-C2-C3 -21°; C7-N8-C9-C10 140°; C9-C10-C11-C12 -118°; C15-C16-N17-H40 174°; C15-C16-O18-C19 -47°; C10 on C11 equatorial; N17 on C16 axial; O18 on C16 equatorial,0.00
2,H25-N1-C2-C3 19°; C7-N8-C9-C10 -132°; C9-C10-C11-C12 -157°; C15-C16-N17-H40 -176°; C15-C16-O18-C19 -151°; C10 on C11 axial; N17 on C16 equatorial; O18 on C16 axial,0.71
3,H25-N1-C2-C3 20°; C7-N8-C9-C10 56°; C9-C10-C11-C12 -129°; C15-C16-N17-H40 173°; C15-C16-O18-C19 36°; C10 on C11 equatorial; N17 on C16 axial; O18 on C16 equatorial,2.35
4,H25-N1-C2-C3 153°; C7-N8-C9-C10 -147°; C9-C10-C11-C12 -104°; C15-C16-N17-H40 170°; C15-C16-O18-C19 78°; C10 on C11 equatorial; N17 on C16 axial; O18 on C16 equatorial,2.90
5,H25-N1-C2-C3 20°; C7-N8-C9-C10 72°; C9-C10-C11-C12 -133°; C15-C16-N17-H40 59°; C15-C16-O18-C19 173°; C10 on C11 axial; N17 on C16 equatorial; O18 on C16 axial,3.57

Nc1ccnc2ncnc(C(F)F)c12

conformer,shape,energy above the lowest (kcal/mol)
1,H15-N1-C2-C3 12°; N9-C10-C11-F12 121°,0.00
2,H15-N1-C2-C3 -10°; N9-C10-C11-F12 107°,1.79

Nc1ccncc1B(O)O

conformer,shape,energy above the lowest (kcal/mol)
1,H11-N1-C2-C3 167°; C6-C7-B8-O9 4°; C7-B8-O9-H16 -179°; C7-B8-O10-H17 180°; hydrogen bond N1-H···O10 2.03 Å,0.00
2,H11-N1-C2-C3 -15°; C6-C7-B8-O9 32°; C7-B8-O9-H16 6°; C7-B8-O10-H17 6°,1.38

17
Nc1ccncc1B(O)O conformer 1, 0.00 kcal/mol
N 1.8234 -0.8210 -0.3896
C 0.6819 -0.6272 0.3383
C 0.5014 -1.3198 1.5441
C -0.6290 -1.0844 2.2983
N -1.5985 -0.2201 1.9636
C -1.4140 0.4277 0.8158
C -0.3207 0.2859 -0.0501
B -0.3054 1.1149 -1.3603
O -1.3241 2.0005 -1.5742
O 0.7173 0.9279 -2.2640
H 1.8471 -0.4725 -1.3309
H 2.3618 -1.6436 -0.1947
H 1.2448 -2.0288 1.8839
H -0.7715 -1.6181 3.2297
H -2.1967 1.1234 0.5402
H -1.2854 2.4853 -2.3983
H 0.6677 1.4698 -3.0519

17
Nc1ccncc1B(O)O conformer 2, 1.38 kcal/mol
N -0.2343 -0.7828 -1.8502
C -0.4445 -0.5702 -0.4897
C -1.4670 -1.2440 0.1766
C -1.6780 -0.9866 1.5206
N -0.9575 -0.1218 2.2409
C 0.0088 0.5171 1.5799
C 0.3271 0.3610 0.2281
B 1.4278 1.2669 -0.4330
O 2.5009 1.7385 0.2569
O 1.3649 1.6423 -1.7409
H -0.6985 -1.5982 -2.2148
H 0.7290 -0.7453 -2.1432
H -2.0827 -1.9667 -0.3421
H -2.4648 -1.5078 2.0505
H 0.5649 1.2361 2.1728
H 2.5577 1.3931 1.1472
H 0.5461 1.3685 -2.1596

Nc1ccncc1/C=C\Sc1ccccc1

conformer,shape,energy above the lowest (kcal/mol)
1,H17-N1-C2-C3 -152°; C6-C7-C8-C9 44°; C8-C9-S10-C11 154°; C9-S10-C11-C12 143°,0.00
2,H17-N1-C2-C3 21°; C6-C7-C8-C9 -60°; C8-C9-S10-C11 -39°; C9-S10-C11-C12 121°,0.26
3,H17-N1-C2-C3 -18°; C6-C7-C8-C9 131°; C8-C9-S10-C11 150°; C9-S10-C11-C12 147°,0.46
4,H17-N1-C2-C3 153°; C6-C7-C8-C9 -43°; C8-C9-S10-C11 -162°; C9-S10-C11-C12 -90°,0.91
5,H17-N1-C2-C3 -158°; C6-C7-C8-C9 118°; C8-C9-S10-C11 -174°; C9-S10-C11-C12 99°,1.29